Bonds broken and formed (calculated, gas phase, 298.15 K, bond dissociation enthalpies in kJ/mol, from a machine-learned potential, ±2 kJ/mol)

NCC1CCCCCC1 + CCl → CC1CCCCCC1 + NCCl: ΔH -25 kJ/mol
  broken: C-C in NCC1CCCCCC1 327, C-Cl in CCl 350
  formed: C-C in CC1CCCCCC1 359, C-Cl in NCCl 343